Computed enthalpies of isomers of C10H13F2N3O (isolated molecules, 298.15 K, from a machine-learned potential, ±1.1 kJ/mol)

| isomer | enthalpy above the lowest of these (kJ/mol) |
| --- | --- |
| FC(F)[C@H]1CC[C@@H](Cc2cnnnc2)OC1 | 1.4 |
| FC(F)[C@H]1CC[C@H](Cc2cnnnc2)OC1 | 0.0 |